**Bond lengths and angles (calculated, isolated molecules, atoms numbered as in the SMILES, hydrogens last)**

CC(C)(CC(F)F)O[C@@]12CCC[C@H]1CC[C@@H](NN)C2:

| bond | length (Å) |
| --- | --- |
| C1-C2 | 1.529 |
| C2-C3 | 1.525 |
| C2-C4 | 1.536 |
| C4-C5 | 1.509 |
| C5-F6 | 1.367 |
| C5-F7 | 1.367 |
| C2-O8 | 1.441 |
| O8-C9 | 1.443 |
| C9-C10 | 1.534 |
| C10-C11 | 1.550 |
| C11-C12 | 1.544 |
| C12-C13 | 1.520 |
| C13-C14 | 1.515 |
| C14-C15 | 1.530 |
| C15-C16 | 1.534 |
| C16-N17 | 1.465 |
| N17-N18 | 1.433 |
| C16-C19 | 1.537 |
| C13-C9 | 1.538 |
| C19-C9 | 1.528 |
| C1-H20 | 1.089 |
| C1-H21 | 1.090 |
| C1-H22 | 1.086 |
| C3-H23 | 1.088 |
| C3-H24 | 1.089 |
| C3-H25 | 1.088 |
| C4-H26 | 1.087 |
| C4-H27 | 1.092 |
| C5-H28 | 1.088 |
| C10-H29 | 1.091 |
| C10-H30 | 1.085 |
| C11-H31 | 1.088 |
| C11-H32 | 1.089 |
| C12-H33 | 1.089 |
| C12-H34 | 1.090 |
| C13-H35 | 1.098 |
| C14-H36 | 1.091 |
| C14-H37 | 1.093 |
| C15-H38 | 1.094 |
| C15-H39 | 1.091 |
| C16-H40 | 1.091 |
| N17-H41 | 1.014 |
| N18-H42 | 1.014 |
| N18-H43 | 1.010 |
| C19-H44 | 1.089 |
| C19-H45 | 1.093 |

| angle | value (degrees) |
| --- | --- |
| C1-C2-C3 | 107.6 |
| C1-C2-C4 | 109.1 |
| C1-C2-O8 | 111.1 |
| C3-C2-C4 | 111.6 |
| C3-C2-O8 | 102.8 |
| C4-C2-O8 | 114.4 |
| C2-C4-C5 | 116.6 |
| C4-C5-F6 | 110.1 |
| C4-C5-F7 | 108.7 |
| F6-C5-F7 | 106.2 |
| C2-O8-C9 | 126.0 |
| O8-C9-C10 | 114.6 |
| O8-C9-C13 | 104.8 |
| O8-C9-C19 | 110.4 |

CC(C)(CC(F)F)O[C@@]12CCC[C@H]1CC[C@H](NN)C2:

| bond | length (Å) |
| --- | --- |
| C1-C2 | 1.524 |
| C2-C3 | 1.529 |
| C2-C4 | 1.534 |
| C4-C5 | 1.505 |
| C5-F6 | 1.364 |
| C5-F7 | 1.364 |
| C2-O8 | 1.434 |
| O8-C9 | 1.437 |
| C9-C10 | 1.527 |
| C10-C11 | 1.547 |
| C11-C12 | 1.548 |
| C12-C13 | 1.524 |
| C13-C14 | 1.517 |
| C14-C15 | 1.529 |
| C15-C16 | 1.525 |
| C16-N17 | 1.462 |
| N17-N18 | 1.430 |
| C16-C19 | 1.526 |
| C13-C9 | 1.536 |
| C19-C9 | 1.525 |
| C1-H20 | 1.090 |
| C1-H21 | 1.089 |
| C1-H22 | 1.088 |
| C3-H23 | 1.090 |
| C3-H24 | 1.087 |
| C3-H25 | 1.087 |
| C4-H26 | 1.090 |
| C4-H27 | 1.091 |
| C5-H28 | 1.087 |
| C10-H29 | 1.087 |
| C10-H30 | 1.091 |
| C11-H31 | 1.089 |
| C11-H32 | 1.088 |
| C12-H33 | 1.089 |
| C12-H34 | 1.090 |
| C13-H35 | 1.097 |
| C14-H36 | 1.091 |
| C14-H37 | 1.092 |
| C15-H38 | 1.089 |
| C15-H39 | 1.094 |
| C16-H40 | 1.099 |
| N17-H41 | 1.015 |
| N18-H42 | 1.015 |
| N18-H43 | 1.009 |
| C19-H44 | 1.091 |
| C19-H45 | 1.093 |

| angle | value (degrees) |
| --- | --- |
| C1-C2-C3 | 109.9 |
| C1-C2-C4 | 107.4 |
| C1-C2-O8 | 114.5 |
| C3-C2-C4 | 110.8 |
| C3-C2-O8 | 111.4 |
| C4-C2-O8 | 102.6 |
| C2-C4-C5 | 115.1 |
| C4-C5-F6 | 111.0 |
| C4-C5-F7 | 109.1 |
| F6-C5-F7 | 106.2 |
| C2-O8-C9 | 125.8 |
| O8-C9-C10 | 113.6 |
| O8-C9-C13 | 103.6 |
| O8-C9-C19 | 111.6 |

CC(C)(CC(N)=O)[C@@H]1Cc2nc[nH]c2[C@@H](Cl)C1:

| bond | length (Å) |
| --- | --- |
| C1-C2 | 1.529 |
| C2-C3 | 1.532 |
| C2-C4 | 1.547 |
| C4-C5 | 1.513 |
| C5-N6 | 1.363 |
| C5=O7 | 1.218 |
| C2-C8 | 1.553 |
| C8-C9 | 1.539 |
| C9-C10 | 1.489 |
| C10:N11 | 1.376 |
| N11:C12 | 1.314 |
| C12:N13 | 1.360 |
| N13:C14 | 1.375 |
| C14-C15 | 1.468 |
| C15-Cl16 | 1.831 |
| C15-C17 | 1.525 |
| C17-C8 | 1.537 |
| C14:C10 | 1.365 |
| C1-H18 | 1.087 |
| C1-H19 | 1.091 |
| C1-H20 | 1.091 |
| C3-H21 | 1.090 |
| C3-H22 | 1.092 |
| C3-H23 | 1.089 |
| C4-H24 | 1.091 |
| C4-H25 | 1.092 |
| N6-H26 | 1.005 |
| N6-H27 | 1.003 |
| C8-H28 | 1.098 |
| C9-H29 | 1.088 |
| C9-H30 | 1.094 |
| C12-H31 | 1.076 |
| N13-H32 | 1.003 |
| C15-H33 | 1.087 |
| C17-H34 | 1.086 |
| C17-H35 | 1.094 |

| angle | value (degrees) |
| --- | --- |
| C1-C2-C3 | 108.4 |
| C1-C2-C4 | 110.6 |
| C1-C2-C8 | 112.0 |
| C3-C2-C4 | 105.0 |
| C3-C2-C8 | 109.8 |
| C4-C2-C8 | 110.8 |
| C2-C4-C5 | 117.2 |
| C4-C5-N6 | 115.5 |
| C4-C5-O7 | 122.6 |
| N6-C5-O7 | 121.9 |
| C2-C8-C9 | 113.2 |
| C2-C8-C17 | 113.3 |
| C9-C8-C17 | 108.8 |
| C8-C9-C10 | 109.6 |

CC(C)(CC(N)=O)[C@@H]1Cc2nc[nH]c2[C@H](Cl)C1:

| bond | length (Å) |
| --- | --- |
| C1-C2 | 1.529 |
| C2-C3 | 1.531 |
| C2-C4 | 1.549 |
| C4-C5 | 1.513 |
| C5-N6 | 1.359 |
| C5=O7 | 1.219 |
| C2-C8 | 1.547 |
| C8-C9 | 1.538 |
| C9-C10 | 1.491 |
| C10:N11 | 1.377 |
| N11:C12 | 1.313 |
| C12:N13 | 1.361 |
| N13:C14 | 1.372 |
| C14-C15 | 1.477 |
| C15-Cl16 | 1.808 |
| C15-C17 | 1.522 |
| C17-C8 | 1.538 |
| C14:C10 | 1.365 |
| C1-H18 | 1.089 |
| C1-H19 | 1.090 |
| C1-H20 | 1.091 |
| C3-H21 | 1.089 |
| C3-H22 | 1.092 |
| C3-H23 | 1.091 |
| C4-H24 | 1.092 |
| C4-H25 | 1.088 |
| N6-H26 | 1.001 |
| N6-H27 | 1.003 |
| C8-H28 | 1.095 |
| C9-H29 | 1.089 |
| C9-H30 | 1.093 |
| C12-H31 | 1.076 |
| N13-H32 | 1.004 |
| C15-H33 | 1.089 |
| C17-H34 | 1.087 |
| C17-H35 | 1.092 |

| angle | value (degrees) |
| --- | --- |
| C1-C2-C3 | 108.8 |
| C1-C2-C4 | 106.6 |
| C1-C2-C8 | 112.0 |
| C3-C2-C4 | 108.8 |
| C3-C2-C8 | 109.6 |
| C4-C2-C8 | 110.9 |
| C2-C4-C5 | 114.6 |
| C4-C5-N6 | 115.9 |
| C4-C5-O7 | 122.4 |
| N6-C5-O7 | 121.7 |
| C2-C8-C9 | 113.6 |
| C2-C8-C17 | 112.9 |
| C9-C8-C17 | 110.0 |
| C8-C9-C10 | 108.9 |

CC(C)(CC(N)=O)Sc1nnno1:

| bond | length (Å) |
| --- | --- |
| C1-C2 | 1.529 |
| C2-C3 | 1.522 |
| C2-C4 | 1.535 |
| C4-C5 | 1.516 |
| C5-N6 | 1.356 |
| C5=O7 | 1.217 |
| C2-S8 | 1.846 |
| S8-C9 | 1.722 |
| C9:N10 | 1.308 |
| N10:N11 | 1.378 |
| N11:N12 | 1.243 |
| N12:O13 | 1.435 |
| O13:C9 | 1.327 |
| C1-H14 | 1.090 |
| C1-H15 | 1.090 |
| C1-H16 | 1.087 |
| C3-H17 | 1.089 |
| C3-H18 | 1.088 |
| C3-H19 | 1.091 |
| C4-H20 | 1.091 |
| C4-H21 | 1.087 |
| N6-H22 | 1.004 |
| N6-H23 | 1.004 |

| angle | value (degrees) |
| --- | --- |
| C1-C2-C3 | 110.6 |
| C1-C2-C4 | 111.4 |
| C1-C2-S8 | 101.7 |
| C3-C2-C4 | 109.8 |
| C3-C2-S8 | 110.0 |
| C4-C2-S8 | 113.1 |
| C2-C4-C5 | 113.9 |
| C4-C5-N6 | 114.5 |
| C4-C5-O7 | 122.5 |
| N6-C5-O7 | 122.9 |
| C2-S8-C9 | 104.3 |
| S8-C9-N10 | 130.7 |
| S8-C9-O13 | 116.5 |
| N10-C9-O13 | 112.7 |

CC(C)(CC(N)=O)c1c[nH]cn1:

| bond | length (Å) |
| --- | --- |
| C1-C2 | 1.532 |
| C2-C3 | 1.526 |
| C2-C4 | 1.544 |
| C4-C5 | 1.514 |
| C5-N6 | 1.363 |
| C5=O7 | 1.218 |
| C2-C8 | 1.503 |
| C8:C9 | 1.368 |
| C9:N10 | 1.376 |
| N10:C11 | 1.355 |
| C11:N12 | 1.312 |
| N12:C8 | 1.384 |
| C1-H13 | 1.089 |
| C1-H14 | 1.091 |
| C1-H15 | 1.090 |
| C3-H16 | 1.090 |
| C3-H17 | 1.091 |
| C3-H18 | 1.089 |
| C4-H19 | 1.090 |
| C4-H20 | 1.089 |
| N6-H21 | 1.006 |
| N6-H22 | 1.005 |
| C9-H23 | 1.074 |
| N10-H24 | 1.003 |
| C11-H25 | 1.076 |

| angle | value (degrees) |
| --- | --- |
| C1-C2-C3 | 109.5 |
| C1-C2-C4 | 107.5 |
| C1-C2-C8 | 108.7 |
| C3-C2-C4 | 110.7 |
| C3-C2-C8 | 110.4 |
| C4-C2-C8 | 109.9 |
| C2-C4-C5 | 113.4 |
| C4-C5-N6 | 114.7 |
| C4-C5-O7 | 122.7 |
| N6-C5-O7 | 122.5 |
| C2-C8-C9 | 129.1 |
| C2-C8-N12 | 121.2 |
| C9-C8-N12 | 109.7 |
| C8-C9-N10 | 105.7 |